# Calculated geometry (isolated molecules, Å, at the energy minimum)

13
C4H4BrN3O
C -0.1658 1.6495 0.2801
C -0.6726 -0.5253 0.5323
N 0.8518 1.4664 -0.5442
O 2.1180 -0.0568 -1.6665
C 1.0998 0.1876 -0.8337
C 0.3710 -0.8701 -0.3252
H -1.4679 -2.3902 0.7698
N -0.9505 0.7556 0.8405
N -1.4502 -1.4590 1.1387
H 0.6093 -1.8904 -0.5794
H 2.4881 0.8025 -1.9006
H -2.2845 -1.1196 1.5816
Br -0.5465 3.4498 0.7067

Structure: Nc1cc(O)nc(Br)n1